Bond lengths and angles of C(=C/[C@@H]1C[C@@H]2CCC[C@@H]2CN1)/[C@@H]1CCSC1, computed (isolated molecules, atoms numbered as in the SMILES, hydrogens last):

bond,length (Å)
C1=C2,1.335
C2-C3,1.502
C3-C4,1.533
C4-C5,1.527
C5-C6,1.527
C6-C7,1.542
C7-C8,1.547
C8-C9,1.537
C9-C10,1.527
C10-N11,1.458
C1-C12,1.496
C12-C13,1.528
C13-C14,1.522
C14-S15,1.826
S15-C16,1.822
N11-C3,1.462
C16-C12,1.531
C9-C5,1.534
C1-H17,1.086
C2-H18,1.085
C3-H19,1.096
C4-H20,1.093
C4-H21,1.095
C5-H22,1.094
C6-H23,1.092
C6-H24,1.090
C7-H25,1.088
C7-H26,1.089
C8-H27,1.092
C8-H28,1.089
C9-H29,1.094
C10-H30,1.091
C10-H31,1.094
N11-H32,1.014
C12-H33,1.093
C13-H34,1.093
C13-H35,1.090
C14-H36,1.087
C14-H37,1.089
C16-H38,1.088
C16-H39,1.090

angle,value (degrees)
C2-C1-C12,126.0
C1-C2-C3,126.0
C2-C3-C4,111.4
C2-C3-N11,109.1
C4-C3-N11,112.3
C3-C4-C5,111.6
C4-C5-C6,112.0
C4-C5-C9,110.9
C6-C5-C9,102.5
C5-C6-C7,104.5
C6-C7-C8,105.7
C7-C8-C9,105.9
C8-C9-C10,115.2
C8-C9-C5,103.8